**Acidities of CCC1CNCN(C)C1, calculated (gas phase, 298.15 K, from a machine-learned potential, ±0.02 eV)**

ion formed: atom, deprotonation enthalpy (eV)
- CCC1C[N-]CN(C)C1: N, 16.794